**Conformers, calculated (isolated molecules, atoms numbered as in the SMILES, hydrogens last, ±0.4 kJ/mol)**

CCC(=O)/C=C\CS

conformer: shape | relative energy (kJ/mol)
- 1: C1-C2-C3-O4 -2°; C2-C3-C5-C6 -163°; C5-C6-C7-S8 -94°; C6-C7-S8-H18 71° | 0.00
- 2: C1-C2-C3-O4 -111°; C2-C3-C5-C6 -160°; C5-C6-C7-S8 -94°; C6-C7-S8-H18 72° | 4.08
- 3: C1-C2-C3-O4 -1°; C2-C3-C5-C6 -171°; C5-C6-C7-S8 118°; C6-C7-S8-H18 65° | 6.57

CC/C=C\C(=O)CBr

- 1: C1-C2-C3-C4 -94°; C3-C4-C5-O6 16°; C4-C5-C7-Br8 60° | 0.00
- 2: C1-C2-C3-C4 -87°; C3-C4-C5-O6 10°; C4-C5-C7-Br8 -67° | 0.21
- 3: C1-C2-C3-C4 92°; C3-C4-C5-O6 -16°; C4-C5-C7-Br8 67° | 0.27
- 4: C1-C2-C3-C4 -129°; C3-C4-C5-O6 -10°; C4-C5-C7-Br8 68° | 1.69